## Bond strengths (computed, gas phase, 298.15 K, ±1.7 kJ/mol)

### CCCc1ccc(OC)cc1

bond,radicals formed,bond dissociation enthalpy (kJ/mol)
C-O,CCCc1ccc([O])cc1 + methyl radical ([CH3]),265
C-C,ethyl radical ([CH2]C) + [CH2]c1ccc(OC)cc1,319
C-H,CC[CH]c1ccc(OC)cc1 + hydrogen atom ([H]),367
C-C,methyl radical ([CH3]) + [CH2]Cc1ccc(OC)cc1,376
C-H,[CH2]Oc1ccc(CCC)cc1 + hydrogen atom ([H]),407
C-H,C[CH]Cc1ccc(OC)cc1 + hydrogen atom ([H]),414
C-H,[CH2]CCc1ccc(OC)cc1 + hydrogen atom ([H]),424
C-O,CCCc1cc[c]cc1 + methoxy radical (C[O]),425
C-C,[CH2]CC + COc1cc[c]cc1,432
C-H,CCCc1[c]cc(OC)cc1 + hydrogen atom ([H]),470
C-H,CCCc1c[c]c(OC)cc1 + hydrogen atom ([H]),470

### CCCc1ccco1

bond,radicals formed,bond dissociation enthalpy (kJ/mol)
C-C,ethyl radical ([CH2]C) + [CH2]c1ccco1,309
C-H,CC[CH]c1ccco1 + hydrogen atom ([H]),356
C-C,methyl radical ([CH3]) + [CH2]Cc1ccco1,378
C-H,C[CH]Cc1ccco1 + hydrogen atom ([H]),416
C-H,[CH2]CCc1ccco1 + hydrogen atom ([H]),424
C-C,[CH2]CC + [c]1ccco1,469
C-H,CCCc1cc[c]o1 + hydrogen atom ([H]),500
C-H,CCCc1c[c]co1 + hydrogen atom ([H]),501
C-H,CCCc1[c]cco1 + hydrogen atom ([H]),501

### CCF

bond,radicals formed,bond dissociation enthalpy (kJ/mol)
C-C,methyl radical ([CH3]) + [CH2]F,388
C-H,C[CH]F + hydrogen atom ([H]),415
C-H,[CH2]CF + hydrogen atom ([H]),431
C-F,ethyl radical ([CH2]C) + fluorine atom ([F]),473

### CCN(C)C

bond,radicals formed,bond dissociation enthalpy (kJ/mol)
C-N,CC[N]C + methyl radical ([CH3]),326
C-N,ethyl radical ([CH2]C) + C[N]C,329
C-C,methyl radical ([CH3]) + [CH2]N(C)C,340
C-H,C[CH]N(C)C + hydrogen atom ([H]),385
C-H,[CH2]N(C)CC + hydrogen atom ([H]),386
C-H,[CH2]CN(C)C + hydrogen atom ([H]),423

### CCNC(C)=O

bond,radicals formed,bond dissociation enthalpy (kJ/mol)
C-C,methyl radical ([CH3]) + [CH2]NC(C)=O,350
C-C,CCN[C]=O + methyl radical ([CH3]),369
C-H,C[CH]NC(C)=O + hydrogen atom ([H]),389
C-N,ethyl radical ([CH2]C) + CC([NH])=O,399
C-N,CC[NH] + acetyl radical (C[C]=O),402
C-H,[CH2]C(=O)NCC + hydrogen atom ([H]),412
C-H,[CH2]CNC(C)=O + hydrogen atom ([H]),427
N-H,CC[N]C(C)=O + hydrogen atom ([H]),450

### ethanol (CCO)

bond,radicals formed,bond dissociation enthalpy (kJ/mol)
C-C,methyl radical ([CH3]) + [CH2]O,364
C-O,ethyl radical ([CH2]C) + hydroxyl radical ([OH]),393
C-H,C[CH]O + hydrogen atom ([H]),396
C-H,[CH2]CO + hydrogen atom ([H]),426
O-H,CC[O] + hydrogen atom ([H]),439